# Reaction energies, calculated (gas phase, 298.15 K, ±0.5 to 1 kcal/mol)

reaction	type	ΔH (kcal/mol)
CC(=O)Nc1cccc(NC(=O)C[N+](=O)[O-])c1 + C (methane) → CC (ethane) + O=CNc1cccc(NC(=O)C[N+](=O)[O-])c1	exchange of groups with methane	8.7
CC(=O)Nc1cccc(NC(=O)C[N+](=O)[O-])c1 + O[N+](=O)[O-] (nitric acid) → CC(=O)Nc1cc(NC(=O)C[N+](=O)[O-])ccc1[N+](=O)[O-] + O (water)	nitration of the aromatic ring with nitric acid	-30.6
CC(=O)Nc1cccc(NC(=O)C[N+](=O)[O-])c1 + ClCl (chlorine) → CC(=O)Nc1ccc(Cl)c(NC(=O)C[N+](=O)[O-])c1 + Cl (hydrogen chloride)	chlorination of the aromatic ring	-29.1
CC(=O)Nc1cccc(NC(=O)C[N+](=O)[O-])c1 + C (methane) → CC(=O)Nc1cccc(NC=O)c1 + CC[N+](=O)[O-]	exchange of groups with methane	4.5
CCC(=O)C1CS1 + CO (methanol) → CCC(O)(OC)C1CS1	addition of methanol to the carbonyl group	-11.1
CCC(=O)C1CS1 + C (methane) → CC1CS1 + CCC=O (propanal)	exchange of groups with methane	8.2
CCC(=O)C1CS1 + OO (hydrogen peroxide) → CCC(=O)C1CS1=O + O (water)	oxidation of the sulfur atom with hydrogen peroxide	-51.8
CCC(=O)C1CS1 + O (water) → CCC(O)(O)C1CS1	hydration of the carbonyl group	-7.3
O=C(CC(F)(F)F)NCCO + ClCl (chlorine) → O=C(CC(F)(F)F)NCC(O)Cl + Cl (hydrogen chloride)	chlorination of a saturated carbon	-33.4
O=C(CC(F)(F)F)NCCO + O (water) → NCCO (ethanolamine) + O=C(O)CC(F)(F)F	hydrolysis of the C(=O)-N bond	7.4
O=C(CC(F)(F)F)NCCO → O=CCNC(=O)CC(F)(F)F + [H][H] (hydrogen)	loss of hydrogen from the alcohol	18.2
O=C(CC(F)(F)F)NCCO + C (methane) → CCO (ethanol) + CNC(=O)CC(F)(F)F	exchange of groups with methane	5.7
C=C(F)COC(=O)n1c(CC)cnc1CN + ClCl (chlorine) → C=C(F)COC(=O)n1c(CC)cnc1C(N)Cl + Cl (hydrogen chloride)	chlorination of a saturated carbon	-32.8
C=C(F)COC(=O)n1c(CC)cnc1CN + Cl (hydrogen chloride) → CCc1cnc(CN)n1C(=O)OCC(C)(F)Cl	addition of hydrogen chloride to the C=C bond	-18.2
C=C(F)COC(=O)n1c(CC)cnc1CN + O (water) → CCc1cnc(CN)n1C(=O)OCC(C)(O)F	addition of water to the C=C bond	-28.6
C=C(F)COC(=O)n1c(CC)cnc1CN + Br (hydrogen bromide) → CCc1cnc(CN)n1C(=O)OCC(C)(F)Br	addition of hydrogen bromide to the C=C bond	-18.8